Tautomeric equilibria, computed (gas phase, 298.15 K, ±0.4 kcal/mol)

| tautomer A | tautomer B | ΔH (A to B) (kcal/mol) | ΔG (A to B) (kcal/mol) |
| --- | --- | --- | --- |
| CCC1CC(C)C(=O)O1 | CCC1CC(C)=C(O)O1 | 24.3 | 23.5 |
| CCC1CC(N)OC1=O | CCC1=C(O)OC(N)C1 | 24.5 | 23.6 |
| CCC1CC(O)OC1=O | CCC1=C(O)OC(O)C1 | 24.6 | 23.9 |
| CCC1CC(S)OC1=O | CCC1=C(O)OC(S)C1 | 23.7 | 23.0 |
| CCC1CCC(=O)O1 | CCC1CC=C(O)O1 | 24.7 | 24.3 |
| CN(C)C1CCC(=O)O1 | CN(C)C1CC=C(O)O1 | 23.5 | 23.2 |
| COC1CC(C)C(=O)O1 | COC1CC(C)=C(O)O1 | 24.3 | 23.5 |
| COC1CC(F)C(=O)O1 | COC1CC(F)=C(O)O1 | 28.0 | 27.6 |
| COC1CC(N)C(=O)O1 | COC1CC(=N)C(O)O1 | 18.4 | 18.6 |
| COC1CC(N)C(=O)O1 | COC1C=C(N)C(O)O1 | 18.9 | 18.7 |
| COC1CC(N)C(=O)O1 | COC1CC(N)=C(O)O1 | 25.0 | 24.2 |
| COC1CC(O)C(=O)O1 | COC1CC(O)=C(O)O1 | 27.6 | 27.3 |
| COC1CC(O)C(=O)O1 | COC1C=C(O)C(O)O1 | 21.9 | 21.6 |
| COC1CC(O)C(=O)O1 | COC1CC(=O)C(O)O1 | 12.9 | 13.0 |
| COC1CC(O)OC1=O | COC1=C(O)OC(O)C1 | 27.8 | 26.7 |
| COC1CC(S)C(=O)O1 | COC1CC(=S)C(O)O1 | 23.0 | 23.6 |
| COC1CC(S)C(=O)O1 | COC1CC(S)=C(O)O1 | 19.7 | 19.7 |
| COC1CC(S)C(=O)O1 | COC1C=C(S)C(O)O1 | 22.6 | 22.2 |